Reaction energies (computed, gas phase, 298.15 K, from a machine-learned potential, ±0.7 kcal/mol):

| reaction | reaction enthalpy (kcal/mol) | ΔG (kcal/mol) |
| --- | --- | --- |
| NCCNC(=O)NCBr + Cl (hydrogen chloride) = NCCNC(=O)NCCl + Br (hydrogen bromide) | 1.7 | 1.3 |
| NCCNC(=O)NCBr + ClCl (chlorine) = NCC(Cl)NC(=O)NCBr + Cl (hydrogen chloride) | -34.1 | -33.1 |
| NCCNC(=O)NCBr + O (water) = NCCN + O=C(O)NCBr | 5.5 | 3.9 |
| NCCNC(=O)NCBr + N (ammonia) = NCCNC(=O)NCN + Br (hydrogen bromide) | 3.4 | 4.2 |
| NCCNC(=O)NCBr + ClCl (chlorine) = NC(Cl)CNC(=O)NCBr + Cl (hydrogen chloride) | -35.4 | -34.7 |
| NCCNC(=O)NCBr + C (methane) = CCN (ethylamine) + CNC(=O)NCBr | 6.0 | 3.4 |
| NCCNC(=O)NCBr + O (water) = NCBr + NCCNC(=O)O | -0.1 | -1.8 |
| NCCNC(=O)NCBr + C (methane) = CCNC(=O)NCBr + CN (methylamine) | 5.7 | 3.6 |
| CS(=O)(=O)c1ncccc1F + ClCl (chlorine) = CS(=O)(=O)c1ncc(Cl)cc1F + Cl (hydrogen chloride) | -27.1 | -26.7 |
| CS(=O)(=O)c1ncccc1F + O[N+](=O)[O-] (nitric acid) = CS(=O)(=O)c1nccc([N+](=O)[O-])c1F + O (water) | -19.1 | -17.8 |
| CS(=O)(=O)c1ncccc1F + ClCl (chlorine) = O=S(=O)(CCl)c1ncccc1F + Cl (hydrogen chloride) | -22.1 | -21.4 |
| CS(=O)(=O)c1ncccc1F + O[N+](=O)[O-] (nitric acid) = CS(=O)(=O)c1nc([N+](=O)[O-])ccc1F + O (water) | -26.5 | -25.1 |
| CS(=O)(=O)c1ncccc1F + ClCl (chlorine) = CS(=O)(=O)c1nc(Cl)ccc1F + Cl (hydrogen chloride) | -28.9 | -28.3 |
| C=Cc1ccc(NC(C)=O)[nH]1 + Cl (hydrogen chloride) = CC(=O)Nc1ccc(C(C)Cl)[nH]1 | -12.7 | -2.0 |
| C=Cc1ccc(NC(C)=O)[nH]1 + ClCl (chlorine) = C=Cc1cc(Cl)c(NC(C)=O)[nH]1 + Cl (hydrogen chloride) | -28.5 | -28.2 |
| C=Cc1ccc(NC(C)=O)[nH]1 + ClCl (chlorine) = C=Cc1ccc(NC(=O)CCl)[nH]1 + Cl (hydrogen chloride) | -26.6 | -25.4 |
| C=Cc1ccc(NC(C)=O)[nH]1 + ClCl (chlorine) = C=Cc1[nH]c(NC(C)=O)cc1Cl + Cl (hydrogen chloride) | -27.9 | -27.5 |
| C=Cc1ccc(NC(C)=O)[nH]1 + O (water) = CC(=O)Nc1ccc(C(C)O)[nH]1 | -8.2 | 2.9 |
| C=Cc1ccc(NC(C)=O)[nH]1 + Br (hydrogen bromide) = CC(=O)Nc1ccc(CCBr)[nH]1 | -13.0 | -2.7 |
| C=Cc1ccc(NC(C)=O)[nH]1 + BrBr (bromine) = CC(=O)Nc1ccc(C(Br)CBr)[nH]1 | -25.4 | -13.8 |
| C=Cc1ccc(NC(C)=O)[nH]1 + Br (hydrogen bromide) = CC(=O)Nc1ccc(C(C)Br)[nH]1 | -15.3 | -4.5 |
| O=C(O)N1CCCC2CCCCC21B(O)O + CO (methanol) = COC(=O)N1CCCC2CCCCC21B(O)O + O (water) | -1.7 | -0.5 |
| O=C(O)N1CCCC2CCCCC21B(O)O + CN (methylamine) = CNC(=O)N1CCCC2CCCCC21B(O)O + O (water) | -1.8 | -0.9 |
| O=C(O)N1CCCC2CCCCC21B(O)O + ClCl (chlorine) = O=C(O)N1C(Cl)CCC2CCCCC21B(O)O + Cl (hydrogen chloride) | -24.8 | -24.5 |
| O=C(O)N1CCCC2CCCCC21B(O)O + ClCl (chlorine) = O=C(O)N1CCCC2CC(Cl)CCC21B(O)O + Cl (hydrogen chloride) | -27.9 | -27.3 |
| CC(C)c1ccccc1C1CC1 + [H][H] (hydrogen) = CC(C)c1ccccc1C(C)C | -35.7 | -27.0 |
| CC(C)c1ccccc1C1CC1 + O[N+](=O)[O-] (nitric acid) = CC(C)c1ccc([N+](=O)[O-])cc1C1CC1 + O (water) | -31.8 | -30.4 |
| CC(C)c1ccccc1C1CC1 + C (methane) = CCC (propane) + Cc1ccccc1C1CC1 | 2.7 | 0.5 |
| CC(C)c1ccccc1C1CC1 + ClCl (chlorine) = CC(C)c1cccc(Cl)c1C1CC1 + Cl (hydrogen chloride) | -28.1 | -27.1 |
| CC(C)c1ccccc1C1CC1 + ClCl (chlorine) = CC(C)(Cl)c1ccccc1C1CC1 + Cl (hydrogen chloride) | -28.2 | -26.4 |
| CC(C)c1ccccc1C1CC1 + ClCl (chlorine) = CC(C)c1c(Cl)cccc1C1CC1 + Cl (hydrogen chloride) | -27.1 | -26.4 |
| CC(C)c1ccccc1C1CC1 + ClCl (chlorine) = CC(C)c1ccccc1C1(Cl)CC1 + Cl (hydrogen chloride) | -29.9 | -29.0 |
| CC(C)c1ccccc1C1CC1 + O[N+](=O)[O-] (nitric acid) = CC(C)c1cccc([N+](=O)[O-])c1C1CC1 + O (water) | -27.9 | -26.2 |
| C#CCOC(=O)C(O)[N+](=O)[O-] + ClCl (chlorine) = C#CC(Cl)OC(=O)C(O)[N+](=O)[O-] + Cl (hydrogen chloride) | -24.9 | -24.2 |
| C#CCOC(=O)C(O)[N+](=O)[O-] + C (methane) = C#CCOC=O + CC(O)[N+](=O)[O-] | 0.8 | -1.6 |
| C#CCOC(=O)C(O)[N+](=O)[O-] + 3 [H][H] (hydrogen) = C#CCOC(=O)C(N)O + 2 O (water) | -111.3 | -108.1 |
| C#CCOC(=O)C(O)[N+](=O)[O-] = C#CCOC(=O)C(=O)[N+](=O)[O-] + [H][H] (hydrogen) | 29.3 | 20.2 |
| C#CCOC(=O)C(O)[N+](=O)[O-] + ClCl (chlorine) = C#CCOC(=O)C(O)(Cl)[N+](=O)[O-] + Cl (hydrogen chloride) | -24.0 | -23.0 |
| C#CCOC(=O)C(O)[N+](=O)[O-] + [H][H] (hydrogen) = C=CCOC(=O)C(O)[N+](=O)[O-] | -44.1 | -35.1 |
| C#CCOC(=O)C(O)[N+](=O)[O-] + O (water) = C#CCO (hydroxymethylacetylene) + O=C(O)C(O)[N+](=O)[O-] | 3.7 | 2.1 |
| C#CCOC(=O)C(O)[N+](=O)[O-] + C (methane) = C#CC (propyne) + COC(=O)C(O)[N+](=O)[O-] | -0.6 | -2.1 |
| FC1CC2c3ocnc3CC2CS1 + ClCl (chlorine) = FC1CC2c3ocnc3C(Cl)C2CS1 + Cl (hydrogen chloride) | -29.0 | -28.5 |
| FC1CC2c3ocnc3CC2CS1 + O[N+](=O)[O-] (nitric acid) = O=[N+]([O-])c1nc2c(o1)C1CC(F)SCC1C2 + O (water) | -20.0 | -18.6 |
| FC1CC2c3ocnc3CC2CS1 + ClCl (chlorine) = FC1CC2c3oc(Cl)nc3CC2CS1 + Cl (hydrogen chloride) | -26.0 | -25.4 |
| FC1CC2c3ocnc3CC2CS1 + OO (hydrogen peroxide) = O=S1CC2Cc3ncoc3C2CC1F + O (water) | -47.9 | -46.4 |
| FC1CC2c3ocnc3CC2CS1 + ClCl (chlorine) = FC1SCC2Cc3ncoc3C2C1Cl + Cl (hydrogen chloride) | -28.6 | -27.9 |
| NC1CCCC([N+](=O)[O-])C1 + ClCl (chlorine) = NC1CCC(Cl)C([N+](=O)[O-])C1 + Cl (hydrogen chloride) | -30.0 | -29.4 |
| NC1CCCC([N+](=O)[O-])C1 + 3 [H][H] (hydrogen) = NC1CCCC(N)C1 + 2 O (water) | -102.3 | -99.0 |
| NC1CCCC([N+](=O)[O-])C1 + ClCl (chlorine) = NC1CCCC([N+](=O)[O-])C1Cl + Cl (hydrogen chloride) | -30.4 | -29.6 |
| NCC(=O)C1CC(C#Cc2nccc3snnc23)CCO1 + ClCl (chlorine) = NCC(=O)C1OCCC(C#Cc2nccc3snnc23)C1Cl + Cl (hydrogen chloride) | -30.8 | -29.4 |
| NCC(=O)C1CC(C#Cc2nccc3snnc23)CCO1 + ClCl (chlorine) = NCC(=O)C1CC(Cl)(C#Cc2nccc3snnc23)CCO1 + Cl (hydrogen chloride) | -29.8 | -28.5 |
| NCC(=O)C1CC(C#Cc2nccc3snnc23)CCO1 + ClCl (chlorine) = NCC(=O)C1CC(C#Cc2nc(Cl)cc3snnc23)CCO1 + Cl (hydrogen chloride) | -29.3 | -28.6 |
| NCC(=O)C1CC(C#Cc2nccc3snnc23)CCO1 + C#N (hydrogen cyanide) = N#CC(O)(CN)C1CC(C#Cc2nccc3snnc23)CCO1 | -14.0 | -1.6 |
| NCC(=O)C1CC(C#Cc2nccc3snnc23)CCO1 + CN (methylamine) = CN=C(CN)C1CC(C#Cc2nccc3snnc23)CCO1 + O (water) | 0.1 | 1.5 |
| NCC(=O)C1CC(C#Cc2nccc3snnc23)CCO1 + C (methane) = C#CC1CCOC(C(=O)CN)C1 + Cc1nccc2snnc12 | 3.6 | 0.3 |
| NCC(=O)C1CC(C#Cc2nccc3snnc23)CCO1 + O (water) = NCC(O)(O)C1CC(C#Cc2nccc3snnc23)CCO1 | -8.9 | 3.9 |
| NCC(=O)C1CC(C#Cc2nccc3snnc23)CCO1 + [H][H] (hydrogen) = NCC(O)C1CC(C#Cc2nccc3snnc23)CCO1 | -17.2 | -7.8 |
| CC(=O)NCC(=NO)c1ccc([N+](=O)[O-])cc1 + ClCl (chlorine) = CC(=O)NC(Cl)C(=NO)c1ccc([N+](=O)[O-])cc1 + Cl (hydrogen chloride) | -25.6 | -25.1 |
| CC(=O)NCC(=NO)c1ccc([N+](=O)[O-])cc1 + O[N+](=O)[O-] (nitric acid) = CC(=O)NCC(=NO)c1ccc([N+](=O)[O-])c([N+](=O)[O-])c1 + O (water) | -19.3 | -17.5 |
| CC(=O)NCC(=NO)c1ccc([N+](=O)[O-])cc1 + O (water) = CC(=O)O (acetic acid) + NCC(=NO)c1ccc([N+](=O)[O-])cc1 | 7.6 | 5.4 |
| CC(=O)NCC(=NO)c1ccc([N+](=O)[O-])cc1 + ClCl (chlorine) = CC(=O)NCC(=NO)c1ccc([N+](=O)[O-])c(Cl)c1 + Cl (hydrogen chloride) | -21.9 | -21.3 |
| CC(=O)NCC(=NO)c1ccc([N+](=O)[O-])cc1 + C (methane) = CCNC(C)=O + O=[N+]([O-])c1ccc(C=NO)cc1 | 6.8 | 2.9 |
| CC(=O)NCC(=NO)c1ccc([N+](=O)[O-])cc1 + ClCl (chlorine) = O=C(CCl)NCC(=NO)c1ccc([N+](=O)[O-])cc1 + Cl (hydrogen chloride) | -26.5 | -25.1 |
| CC(=O)NCC(=NO)c1ccc([N+](=O)[O-])cc1 + [H][H] (hydrogen) = CC(=O)NCC(NO)c1ccc([N+](=O)[O-])cc1 | -10.3 | -2.2 |
| CC(=O)NCC(=NO)c1ccc([N+](=O)[O-])cc1 + O[N+](=O)[O-] (nitric acid) = CC(=O)NCC(=NO)c1ccc([N+](=O)[O-])cc1[N+](=O)[O-] + O (water) | -24.8 | -23.0 |
| C=CN1CCOC(N(C)C)C1 + [H][H] (hydrogen) = CCN1CCOC(N(C)C)C1 | -25.6 | -17.1 |
| C=CN1CCOC(N(C)C)C1 + Br (hydrogen bromide) = CN(C)C1CN(CCBr)CCO1 | -11.2 | -0.3 |
| C=CN1CCOC(N(C)C)C1 + Br (hydrogen bromide) = CC(Br)N1CCOC(N(C)C)C1 | -20.5 | -9.7 |
| C=CN1CCOC(N(C)C)C1 + O (water) = CC(O)N1CCOC(N(C)C)C1 | -11.4 | 0.1 |
| C=CN1CCOC(N(C)C)C1 + O (water) = CN(C)C1CN(CCO)CCO1 | -2.9 | 8.6 |
| C=CN1CCOC(N(C)C)C1 + ClCl (chlorine) = C=CN1CC(Cl)OC(N(C)C)C1 + Cl (hydrogen chloride) | -32.7 | -32.2 |
| C=CN1CCOC(N(C)C)C1 + Cl (hydrogen chloride) = CN(C)C1CN(CCCl)CCO1 | -7.5 | 3.3 |
| C=CN1CCOC(N(C)C)C1 + C=CC=C (1,3-butadiene) = CN(C)C1CN(C2CC=CCC2)CCO1 | -33.9 | -18.9 |
| CCCc1cccc([N+](=O)[O-])c1 + ClCl (chlorine) = O=[N+]([O-])c1cccc(CCCCl)c1 + Cl (hydrogen chloride) | -29.4 | -28.1 |
| CCCc1cccc([N+](=O)[O-])c1 + C (methane) = CC (ethane) + CCc1cccc([N+](=O)[O-])c1 | 3.0 | 2.1 |
| CCCc1cccc([N+](=O)[O-])c1 + O[N+](=O)[O-] (nitric acid) = CCCc1cccc([N+](=O)[O-])c1[N+](=O)[O-] + O (water) | -19.3 | -17.6 |
| CCCc1cccc([N+](=O)[O-])c1 + ClCl (chlorine) = CC(Cl)Cc1cccc([N+](=O)[O-])c1 + Cl (hydrogen chloride) | -31.4 | -30.3 |
| CCCc1cccc([N+](=O)[O-])c1 + ClCl (chlorine) = CCCc1ccc(Cl)c([N+](=O)[O-])c1 + Cl (hydrogen chloride) | -22.2 | -21.8 |
| CCCc1cccc([N+](=O)[O-])c1 + 3 [H][H] (hydrogen) = CCCc1cccc(N)c1 + 2 O (water) | -108.7 | -105.3 |
| CCCc1cccc([N+](=O)[O-])c1 + O[N+](=O)[O-] (nitric acid) = CCCc1ccc([N+](=O)[O-])c([N+](=O)[O-])c1 + O (water) | -19.6 | -18.2 |
| CCCc1cccc([N+](=O)[O-])c1 + ClCl (chlorine) = CCCc1cc([N+](=O)[O-])ccc1Cl + Cl (hydrogen chloride) | -29.2 | -28.4 |